Effects of one substituent, computed (gas phase, 298.15 K, from a machine-learned potential, ±0.6 kcal/mol)

Bond dissociation enthalpy:

substituent,molecule,product,bond dissociation enthalpy (kcal/mol)
cyano,C=CC(C#N)NC(=O)c1ccccc1,C=CC(C#N)[N]C(=O)c1ccccc1 + [H],107.5
methylsulfonyl,C=CC(NC(=O)c1ccccc1)S(C)(=O)=O,C=CC([N]C(=O)c1ccccc1)S(C)(=O)=O + [H],109.2
tert-butyl,C=CC(NC(=O)c1ccccc1)C(C)(C)C,C=CC([N]C(=O)c1ccccc1)C(C)(C)C + [H],105.1
H,C=CCNC(=O)c1ccccc1,C=CC[N]C(=O)c1ccccc1 + [H],106.7
phenyl,C=CC(NC(=O)c1ccccc1)c1ccccc1,C=CC([N]C(=O)c1ccccc1)c1ccccc1 + [H],105.4
methylthio,C=CC(NC(=O)c1ccccc1)SC,C=CC([N]C(=O)c1ccccc1)SC + [H],104.5
hydroxy,C=CC(O)NC(=O)c1ccccc1,C=CC(O)[N]C(=O)c1ccccc1 + [H],108.3
vinyl,C=CC(C=C)NC(=O)c1ccccc1,C=CC(C=C)[N]C(=O)c1ccccc1 + [H],106.4
methoxy,C=CC(NC(=O)c1ccccc1)OC,C=CC([N]C(=O)c1ccccc1)OC + [H],110.7
trifluoromethyl,C=CC(NC(=O)c1ccccc1)C(F)(F)F,C=CC([N]C(=O)c1ccccc1)C(F)(F)F + [H],107.8
cyclopropyl,C=CC(NC(=O)c1ccccc1)C1CC1,C=CC([N]C(=O)c1ccccc1)C1CC1 + [H],105.8
nitro,C=CC(NC(=O)c1ccccc1)[N+](=O)[O-],C=CC([N]C(=O)c1ccccc1)[N+](=O)[O-] + [H],110.2
isopropyl,C=CC(NC(=O)c1ccccc1)C(C)C,C=CC([N]C(=O)c1ccccc1)C(C)C + [H],106.5
carboxy,C=CC(NC(=O)c1ccccc1)C(=O)O,C=CC([N]C(=O)c1ccccc1)C(=O)O + [H],108.4
acetyl,C=CC(NC(=O)c1ccccc1)C(C)=O,C=CC([N]C(=O)c1ccccc1)C(C)=O + [H],105.9
formyl,C=CC(C=O)NC(=O)c1ccccc1,C=CC(C=O)[N]C(=O)c1ccccc1 + [H],108.2
ethynyl,C#CC(C=C)NC(=O)c1ccccc1,C#CC(C=C)[N]C(=O)c1ccccc1 + [H],107.4
ethyl,C=CC(CC)NC(=O)c1ccccc1,C=CC(CC)[N]C(=O)c1ccccc1 + [H],105.8
dimethylamino,C=CC(NC(=O)c1ccccc1)N(C)C,C=CC([N]C(=O)c1ccccc1)N(C)C + [H],106.2
hydroxymethyl,C=CC(CO)NC(=O)c1ccccc1,C=CC(CO)[N]C(=O)c1ccccc1 + [H],106.0

substituent	molecule	product	bond dissociation enthalpy (kcal/mol)
tert-butyl	CC(C)(C)c1ccc(S(C)(=O)=O)s1	CC(C)(C)c1[c]cc(S(C)(=O)=O)s1 + [H]	115.1
cyano	CS(=O)(=O)c1ccc(C#N)s1	CS(=O)(=O)c1c[c]c(C#N)s1 + [H]	117.5
mercapto	CS(=O)(=O)c1ccc(S)s1	CS(=O)(=O)c1c[c]c(S)s1 + [H]	116.7
H	2-methylsulfonylthiophene, CS(=O)(=O)c1cccs1	CS(=O)(=O)c1c[c]cs1 + [H]	116.0
bromo	CS(=O)(=O)c1ccc(Br)s1	CS(=O)(=O)c1c[c]c(Br)s1 + [H]	117.3
4-fluorophenyl	CS(=O)(=O)c1ccc(-c2ccc(F)cc2)s1	CS(=O)(=O)c1c[c]c(-c2ccc(F)cc2)s1 + [H]	115.5
ethynyl	C#Cc1ccc(S(C)(=O)=O)s1	C#Cc1[c]cc(S(C)(=O)=O)s1 + [H]	117.0
acetoxy	CC(=O)Oc1ccc(S(C)(=O)=O)s1	CC(=O)Oc1[c]cc(S(C)(=O)=O)s1 + [H]	116.6

Hydrolysis of the C(=O)-N bond with O:

substituent,molecule,product,reaction enthalpy (kcal/mol)
methoxycarbonyl,COC(=O)CC(=O)Nc1cccc(CN)c1,COC(=O)CC(=O)O + NCc1cccc(N)c1,5.3
nitro,NCc1cccc(NC(=O)C[N+](=O)[O-])c1,NCc1cccc(N)c1 + O=C(O)C[N+](=O)[O-],6.0
acetoxy,CC(=O)OCC(=O)Nc1cccc(CN)c1,CC(=O)OCC(=O)O + NCc1cccc(N)c1,4.0
cyano,N#CCC(=O)Nc1cccc(CN)c1,N#CCC(=O)O + NCc1cccc(N)c1,5.9
formyl,NCc1cccc(NC(=O)CC=O)c1,NCc1cccc(N)c1 + O=CCC(=O)O,4.8
bromo,NCc1cccc(NC(=O)CBr)c1,NCc1cccc(N)c1 + O=C(O)CBr,6.2
methylsulfonyl,CS(=O)(=O)CC(=O)Nc1cccc(CN)c1,CS(=O)(=O)CC(=O)O + NCc1cccc(N)c1,6.5
H,CC(=O)Nc1cccc(CN)c1,CC(=O)O + NCc1cccc(N)c1,1.7
ethyl,CCCC(=O)Nc1cccc(CN)c1,CCCC(=O)O + NCc1cccc(N)c1,2.1
aminomethyl,NCCC(=O)Nc1cccc(CN)c1,NCCC(=O)O + NCc1cccc(N)c1,3.7
phenyl,NCc1cccc(NC(=O)Cc2ccccc2)c1,NCc1cccc(N)c1 + O=C(O)Cc1ccccc1,4.4
cyclopropyl,NCc1cccc(NC(=O)CC2CC2)c1,NCc1cccc(N)c1 + O=C(O)CC1CC1,2.8
vinyl,C=CCC(=O)Nc1cccc(CN)c1,C=CCC(=O)O + NCc1cccc(N)c1,3.3
acetyl,CC(=O)CC(=O)Nc1cccc(CN)c1,CC(=O)CC(=O)O + NCc1cccc(N)c1,4.9
carboxy,NCc1cccc(NC(=O)CC(=O)O)c1,NCc1cccc(N)c1 + O=C(O)CC(=O)O,5.4
hydroxymethyl,NCc1cccc(NC(=O)CCO)c1,NCc1cccc(N)c1 + O=C(O)CCO,2.7
ethynyl,C#CCC(=O)Nc1cccc(CN)c1,C#CCC(=O)O + NCc1cccc(N)c1,5.8
fluoro,NCc1cccc(NC(=O)CF)c1,NCc1cccc(N)c1 + O=C(O)CF,6.6
amino,NCC(=O)Nc1cccc(CN)c1,NCC(=O)O + NCc1cccc(N)c1,4.3
methyl,CCC(=O)Nc1cccc(CN)c1,CCC(=O)O + NCc1cccc(N)c1,1.6